Heats of reaction (computed, isolated molecules, 298.15 K, ±1.7 to 4 kJ/mol)

reaction: type | heat of reaction (kJ/mol)
- CC(=O)OC1CCN(C(C)(C)C)C1 + chlorine, ClCl -> CC(=O)OC1CC(Cl)N(C(C)(C)C)C1 + hydrogen chloride, Cl: chlorination of a saturated carbon | -152.8
- CC(=O)OC1CCN(C(C)(C)C)C1 + methane, C -> ethane, CC + CC(C)(C)N1CCC(OC=O)C1: exchange of groups with methane | 41.6
- CC(=O)OC1CCN(C(C)(C)C)C1 + chlorine, ClCl -> CC(C)(C)N1CCC(OC(=O)CCl)C1 + hydrogen chloride, Cl: chlorination of a saturated carbon | -96.7
- CC(=O)OC1CCN(C(C)(C)C)C1 + water, O -> acetic acid, CC(=O)O + CC(C)(C)N1CCC(O)C1: hydrolysis of the C(=O)-O bond | 11.9
- CC(C)(C)C1COC(=O)C1 + methane, C -> isobutane, CC(C)C + CC1COC(=O)C1: exchange of groups with methane | 15.1
- CC(C)(C)C1COC(=O)C1 + chlorine, ClCl -> CC(C)(C)C1CC(=O)OC1Cl + hydrogen chloride, Cl: chlorination of a saturated carbon | -122.6
- CC(C)(C)C1COC(=O)C1 + chlorine, ClCl -> CC(C)(C)C1(Cl)COC(=O)C1 + hydrogen chloride, Cl: chlorination of a saturated carbon | -123.3
- N#Cc1ccc(C2NC(=O)NC2=O)cc1 + nitric acid, O[N+](=O)[O-] -> N#Cc1ccc(C2NC(=O)NC2=O)cc1[N+](=O)[O-] + water, O: nitration of the aromatic ring with nitric acid | -95.7
- N#Cc1ccc(C2NC(=O)NC2=O)cc1 + nitric acid, O[N+](=O)[O-] -> N#Cc1ccc(C2NC(=O)NC2=O)c([N+](=O)[O-])c1 + water, O: nitration of the aromatic ring with nitric acid | -101.9
- N#Cc1ccc(C2NC(=O)NC2=O)cc1 + methane, C -> hydrogen cyanide, C#N + Cc1ccc(C2NC(=O)NC2=O)cc1: exchange of groups with methane | 33.2
- N#Cc1ccc(C2NC(=O)NC2=O)cc1 + chlorine, ClCl -> N#Cc1ccc(C2NC(=O)NC2=O)cc1Cl + hydrogen chloride, Cl: chlorination of the aromatic ring | -113.1
- N#Cc1ccc(C2NC(=O)NC2=O)cc1 + chlorine, ClCl -> N#Cc1ccc(C2(Cl)NC(=O)NC2=O)cc1 + hydrogen chloride, Cl: chlorination of a saturated carbon | -115.0
- N#Cc1ccc(C2NC(=O)NC2=O)cc1 + water, O -> NC(=O)c1ccc(C2NC(=O)NC2=O)cc1: addition of water to the C≡N bond | -75.4
- N#Cc1ccc(C2NC(=O)NC2=O)cc1 + chlorine, ClCl -> N#Cc1ccc(C2NC(=O)NC2=O)c(Cl)c1 + hydrogen chloride, Cl: chlorination of the aromatic ring | -113.3
- CS(=O)C=CC(O)c1ccc(N)cc1 + hydrogen chloride, Cl -> CS(=O)CC(Cl)C(O)c1ccc(N)cc1: addition of hydrogen chloride to the C=C bond | -72.8
- CS(=O)C=CC(O)c1ccc(N)cc1 + hydrogen, [H][H] -> CS(=O)CCC(O)c1ccc(N)cc1: hydrogenation of the C=C bond | -133.0
- CS(=O)C=CC(O)c1ccc(N)cc1 + hydrogen bromide, Br -> CS(=O)CC(Br)C(O)c1ccc(N)cc1: addition of hydrogen bromide to the C=C bond | -82.7
- CS(=O)C=CC(O)c1ccc(N)cc1 + 1,3-butadiene, C=CC=C -> CS(=O)C1CC=CCC1C(O)c1ccc(N)cc1: Diels-Alder reaction with 1,3-butadiene | -177.2
- CS(=O)C=CC(O)c1ccc(N)cc1 + nitric acid, O[N+](=O)[O-] -> CS(=O)C=CC(O)c1ccc(N)c([N+](=O)[O-])c1 + water, O: nitration of the aromatic ring with nitric acid | -132.4
- CS(=O)C=CC(O)c1ccc(N)cc1 + hydrogen chloride, Cl -> CS(=O)C(Cl)CC(O)c1ccc(N)cc1: addition of hydrogen chloride to the C=C bond | -62.7
- CS(=O)C=CC(O)c1ccc(N)cc1 + hydrogen bromide, Br -> CS(=O)C(Br)CC(O)c1ccc(N)cc1: addition of hydrogen bromide to the C=C bond | -75.9
- CS(=O)C=CC(O)c1ccc(N)cc1 + bromine, BrBr -> CS(=O)C(Br)C(Br)C(O)c1ccc(N)cc1: addition of bromine to the C=C bond | -103.9
- CC(C)(C)C(N)C(=O)NCC(N)=O + methane, C -> ethane, CC + CC(C)C(N)C(=O)NCC(N)=O: exchange of groups with methane | 15.4
- CC(C)(C)C(N)C(=O)NCC(N)=O + chlorine, ClCl -> CC(C)(C)C(N)C(=O)NC(Cl)C(N)=O + hydrogen chloride, Cl: chlorination of a saturated carbon | -117.3
- CC(C)(C)C(N)C(=O)NCC(N)=O + chlorine, ClCl -> CC(C)(C)C(N)(Cl)C(=O)NCC(N)=O + hydrogen chloride, Cl: chlorination of a saturated carbon | -127.1
- CC(C)(C)C(N)C(=O)NCC(N)=O + methane, C -> CC(=O)NCC(N)=O + CC(C)(C)CN: exchange of groups with methane | 24.4
- CC(C)(C)C(N)C(=O)NCC(N)=O + water, O -> CC(C)(C)C(N)C(=O)O + NCC(N)=O: hydrolysis of the C(=O)-N bond | 34.3
- CC(C)(C)C(N)C(=O)NCC(N)=O + water, O -> CC(C)(C)C(N)C(=O)NCC(=O)O + ammonia, N: hydrolysis of the C(=O)-N bond | 12.6
- CS(=O)(=O)CNC(=O)C(N)F + methane, C -> CC(N)F + CS(=O)(=O)CNC=O: exchange of groups with methane | 15.2
- CS(=O)(=O)CNC(=O)C(N)F + methane, C -> CC(=O)NCS(C)(=O)=O + NCF: exchange of groups with methane | 8.2
- CS(=O)(=O)CNC(=O)C(N)F + chlorine, ClCl -> NC(F)C(=O)NCS(=O)(=O)CCl + hydrogen chloride, Cl: chlorination of a saturated carbon | -91.2
- CS(=O)(=O)CNC(=O)C(N)F + water, O -> CS(=O)(=O)CN + NC(F)C(=O)O: hydrolysis of the C(=O)-N bond | 30.3
- CS(=O)(=O)CNC(=O)C(N)F + chlorine, ClCl -> CS(=O)(=O)C(Cl)NC(=O)C(N)F + hydrogen chloride, Cl: chlorination of a saturated carbon | -98.0
- COC(=O)c1cccc(C(=O)OCCN)c1 + methane, C -> ethylamine, CCN + COC(=O)c1cccc(C(=O)OC)c1: exchange of groups with methane | 22.7
- COC(=O)c1cccc(C(=O)OCCN)c1 + water, O -> methanol, CO + NCCOC(=O)c1cccc(C(=O)O)c1: hydrolysis of the C(=O)-O bond | 19.3
- COC(=O)c1cccc(C(=O)OCCN)c1 + chlorine, ClCl -> COC(=O)c1cccc(C(=O)OCCN)c1Cl + hydrogen chloride, Cl: chlorination of the aromatic ring | -80.8
- COC(=O)c1cccc(C(=O)OCCN)c1 + nitric acid, O[N+](=O)[O-] -> COC(=O)c1cc(C(=O)OCCN)cc([N+](=O)[O-])c1 + water, O: nitration of the aromatic ring with nitric acid | -120.3
- COC(=O)c1cccc(C(=O)OCCN)c1 + chlorine, ClCl -> NCCOC(=O)c1cccc(C(=O)OCCl)c1 + hydrogen chloride, Cl: chlorination of a saturated carbon | -118.9
- COC(=O)c1cccc(C(=O)OCCN)c1 + nitric acid, O[N+](=O)[O-] -> COC(=O)c1ccc([N+](=O)[O-])c(C(=O)OCCN)c1 + water, O: nitration of the aromatic ring with nitric acid | -100.3
- COC(=O)c1cccc(C(=O)OCCN)c1 + water, O -> COC(=O)c1cccc(C(=O)O)c1 + ethanolamine, NCCO: hydrolysis of the C(=O)-O bond | 10.9
- COC(=O)c1cccc(C(=O)OCCN)c1 + chlorine, ClCl -> COC(=O)c1cc(C(=O)OCCN)ccc1Cl + hydrogen chloride, Cl: chlorination of the aromatic ring | -101.5
- CC(=O)c1ccc2ccc(CN)nc2c1 + methane, C -> CC(=O)c1ccc2ccc(C)nc2c1 + methylamine, CN: exchange of groups with methane | 18.1
- CC(=O)c1ccc2ccc(CN)nc2c1 + nitric acid, O[N+](=O)[O-] -> CC(=O)c1ccc2c([N+](=O)[O-])cc(CN)nc2c1 + water, O: nitration of the aromatic ring with nitric acid | -103.5
- CC(=O)c1ccc2ccc(CN)nc2c1 + methanol, CO -> COC(C)(O)c1ccc2ccc(CN)nc2c1: addition of methanol to the carbonyl group | -29.3
- CC(=O)c1ccc2ccc(CN)nc2c1 + methylamine, CN -> CN=C(C)c1ccc2ccc(CN)nc2c1 + water, O: imine formation with methylamine | -0.8
- CC(=O)c1ccc2ccc(CN)nc2c1 + hydroxylamine, NO -> CC(=NO)c1ccc2ccc(CN)nc2c1 + water, O: oxime formation | -31.5
- CC(=O)c1ccc2ccc(CN)nc2c1 + nitric acid, O[N+](=O)[O-] -> CC(=O)c1ccc2ccc(CN)nc2c1[N+](=O)[O-] + water, O: nitration of the aromatic ring with nitric acid | -91.1
- CC(=O)c1ccc2ccc(CN)nc2c1 + water, O -> CC(O)(O)c1ccc2ccc(CN)nc2c1: hydration of the carbonyl group | -11.5
- CC(=O)c1ccc2ccc(CN)nc2c1 + chlorine, ClCl -> CC(=O)c1ccc2ccc(C(N)Cl)nc2c1 + hydrogen chloride, Cl: chlorination of a saturated carbon | -144.3
- O=CNC(=O)NC(=O)C1CCSCS1 + methane, C -> CC1CCSCS1 + O=CNC(=O)NC=O: exchange of groups with methane | 13.2
- O=CNC(=O)NC(=O)C1CCSCS1 + water, O -> NC(=O)NC=O + O=C(O)C1CCSCS1: hydrolysis of the C(=O)-N bond | -25.7
- O=CNC(=O)NC(=O)C1CCSCS1 + hydrogen peroxide, OO -> O=CNC(=O)NC(=O)C1CCS(=O)CS1 + water, O: oxidation of the sulfur atom with hydrogen peroxide | -230.4
- O=CNC(=O)NC(=O)C1CCSCS1 + chlorine, ClCl -> O=CNC(=O)NC(=O)C1SCSCC1Cl + hydrogen chloride, Cl: chlorination of a saturated carbon | -129.3
- O=CNC(=O)NC(=O)C1CCSCS1 + water, O -> NC(=O)C1CCSCS1 + O=CNC(=O)O: hydrolysis of the C(=O)-N bond | -24.1
- O=CNC(=O)NC(=O)C1CCSCS1 + chlorine, ClCl -> O=CNC(=O)NC(=O)C1CC(Cl)SCS1 + hydrogen chloride, Cl: chlorination of a saturated carbon | -138.7
- O=CNC(=O)NC(=O)C1CCSCS1 + hydrogen peroxide, OO -> O=C(O)NC(=O)NC(=O)C1CCSCS1 + water, O: oxidation of the C(=O)-H group with hydrogen peroxide | -369.7
- O=CNC(=O)NC(=O)C1CCSCS1 + hydrogen peroxide, OO -> O=CNC(=O)NC(=O)C1CCSCS1=O + water, O: oxidation of the sulfur atom with hydrogen peroxide | -244.7
- CNc1cnc(C(C)(C)C)o1 + methane, C -> isobutane, CC(C)C + CNc1cnc(C)o1: exchange of groups with methane | 18.4
- CNc1cnc(C(C)(C)C)o1 + chlorine, ClCl -> CNc1cnc(C(C)(C)CCl)o1 + hydrogen chloride, Cl: chlorination of a saturated carbon | -118.3
- CNc1cnc(C(C)(C)C)o1 + methane, C -> ethane, CC + CNc1cnc(C(C)C)o1: exchange of groups with methane | 22.3
- CNc1cnc(C(C)(C)C)o1 + chlorine, ClCl -> CNc1oc(C(C)(C)C)nc1Cl + hydrogen chloride, Cl: chlorination of the aromatic ring | -112.0
- CNc1cnc(C(C)(C)C)o1 + chlorine, ClCl -> CC(C)(C)c1ncc(NCCl)o1 + hydrogen chloride, Cl: chlorination of a saturated carbon | -130.9
- CNc1cnc(C(C)(C)C)o1 + nitric acid, O[N+](=O)[O-] -> CNc1oc(C(C)(C)C)nc1[N+](=O)[O-] + water, O: nitration of the aromatic ring with nitric acid | -139.4
- FC(F)c1cnncn1 + nitric acid, O[N+](=O)[O-] -> O=[N+]([O-])c1nncnc1C(F)F + water, O: nitration of the aromatic ring with nitric acid | -75.1
- FC(F)c1cnncn1 + chlorine, ClCl -> FC(F)c1ncnnc1Cl + hydrogen chloride, Cl: chlorination of the aromatic ring | -108.8
- FC(F)c1cnncn1 + chlorine, ClCl -> FC(F)(Cl)c1cnncn1 + hydrogen chloride, Cl: chlorination of a saturated carbon | -114.4
- FC(F)c1cnncn1 + nitric acid, O[N+](=O)[O-] -> O=[N+]([O-])c1nncc(C(F)F)n1 + water, O: nitration of the aromatic ring with nitric acid | -83.1
- FC(F)c1cnncn1 + chlorine, ClCl -> FC(F)c1cnnc(Cl)n1 + hydrogen chloride, Cl: chlorination of the aromatic ring | -115.9
- FC(F)c1cnncn1 + methane, C -> Cc1cnncn1 + FCF: exchange of groups with methane | 4.0
- CC=CCO + hydrogen chloride, Cl -> CCC(Cl)CO: addition of hydrogen chloride to the C=C bond | -70.8
- CC=CCO + chlorine, ClCl -> OCC=CCCl + hydrogen chloride, Cl: chlorination of a saturated carbon | -114.0
- CC=CCO + chlorine, ClCl -> CC=CC(O)Cl + hydrogen chloride, Cl: chlorination of a saturated carbon | -139.4
- CC=CCO + bromine, BrBr -> CC(Br)C(Br)CO: addition of bromine to the C=C bond | -127.8
- CC=CCO -> CC=CC=O + hydrogen, [H][H]: loss of hydrogen from the alcohol | 55.4
- CC=CCO + water, O -> CC(O)CCO: addition of water to the C=C bond | -50.5
- CC=CCO + hydrogen chloride, Cl -> CC(Cl)CCO: addition of hydrogen chloride to the C=C bond | -69.2
- CC=CCO + hydrogen bromide, Br -> CC(Br)CCO: addition of hydrogen bromide to the C=C bond | -76.9